Calculated heats of reaction (isolated molecules, 298.15 K, from a machine-learned potential, ±0.6 kcal/mol)

{"reaction": "Oc1cc[nH]c1 + O[N+](=O)[O-] (nitric acid) = O=[N+]([O-])c1cc(O)c[nH]1 + O (water)", "type": "nitration of the aromatic ring with nitric acid", "delta_h_kcal_per_mol": -31.5}
{"reaction": "Oc1cc[nH]c1 + O[N+](=O)[O-] (nitric acid) = O=[N+]([O-])c1c[nH]cc1O + O (water)", "type": "nitration of the aromatic ring with nitric acid", "delta_h_kcal_per_mol": -35.1}
{"reaction": "Oc1cc[nH]c1 + ClCl (chlorine) = Oc1c[nH]c(Cl)c1 + Cl (hydrogen chloride)", "type": "chlorination of the aromatic ring", "delta_h_kcal_per_mol": -27.0}
{"reaction": "Oc1cc[nH]c1 + ClCl (chlorine) = Oc1c[nH]cc1Cl + Cl (hydrogen chloride)", "type": "chlorination of the aromatic ring", "delta_h_kcal_per_mol": -28.3}